One bond to hydrogen stretched or pressed: computed positions (Å) and forces (eV/Å, ±0.009); atoms in the order of the SMILES, hydrogens last

| molecule | bond | relaxed length (Å) | length (Å) | force on H, away from its neighbour (eV/Å) | energy above the relaxed shape (eV) |
| --- | --- | --- | --- | --- | --- |
| CSCC(=O)N(C)CC(C)C | C10–H24 | 1.091 | 1.308 | -3.908 | 0.522 |
| C[C@@H](N=[N+]=[N-])C1CC1 | C1–H11 | 1.088 | 1.414 | -4.556 | 1.005 |
| O=N[C@@H](CCc1ccccc1)C1CC1 | C12–H25 | 1.083 | 1.407 | -4.631 | 1.021 |

## CSCC(=O)N(C)CC(C)C

28
positions, forces
C 1.907 -2.026 -1.929 -0.018 0.020 0.010
S 2.526 -1.748 -0.259 -0.015 -0.007 -0.013
C 2.715 0.052 -0.322 0.028 0.005 0.011
C 1.371 0.735 -0.459 -0.010 0.001 0.031
O 1.004 1.111 -1.565 0.002 -0.002 -0.023
N 0.606 0.879 0.657 -0.008 0.000 -0.024
C 0.930 0.301 1.946 -0.008 -0.029 -0.010
C -0.748 1.391 0.509 0.023 0.024 0.025
C -1.826 0.311 0.596 -0.037 0.160 0.180
C -3.189 0.956 0.374 -0.447 2.413 2.176
C -1.576 -0.807 -0.408 -0.074 0.039 -0.042
H 1.002 -1.451 -2.109 0.016 -0.014 0.008
H 1.690 -3.089 -2.004 -0.005 -0.011 -0.001
H 2.662 -1.757 -2.663 0.016 0.005 -0.008
H 3.260 0.335 0.576 -0.009 0.000 -0.016
H 3.304 0.324 -1.194 0.002 -0.004 0.004
H 0.458 0.905 2.719 -0.005 0.007 0.013
H 1.999 0.305 2.124 0.010 0.004 0.008
H 0.572 -0.727 2.034 0.007 0.014 0.000
H -0.915 2.138 1.289 -0.007 -0.019 -0.013
H -0.798 1.883 -0.459 -0.006 0.006 -0.008
H -1.810 -0.116 1.604 0.000 -0.003 -0.015
H -3.988 0.224 0.481 -0.054 0.128 0.146
H -3.406 1.923 1.228 0.629 -2.882 -2.564
H -3.248 1.376 -0.632 -0.035 0.162 0.119
H -2.371 -1.550 -0.358 -0.008 -0.020 -0.004
H -1.540 -0.405 -1.422 0.001 -0.007 -0.003
H -0.629 -1.312 -0.214 0.013 0.011 0.015

## C[C@@H](N=[N+]=[N-])C1CC1

17
positions, forces
C 1.381 -1.505 -0.394 -2.379 -2.372 -1.315
C 0.651 -0.397 0.336 -0.348 -0.150 -0.096
N 1.698 0.502 0.889 0.077 -0.058 -0.053
N 1.262 1.443 1.553 -0.015 0.023 0.014
N 0.980 2.343 2.186 0.013 -0.042 -0.028
C -0.297 0.347 -0.563 -0.011 -0.018 -0.006
C -1.482 1.057 0.027 -0.010 0.014 0.016
C -1.678 -0.207 -0.763 0.006 -0.010 0.030
H 2.065 -2.022 0.276 -0.179 -0.224 -0.072
H 1.959 -1.088 -1.218 -0.187 -0.178 -0.142
H 0.450 -2.433 -0.915 3.004 2.988 1.675
H 0.081 -0.818 1.171 0.010 -0.003 -0.001
H 0.173 0.811 -1.421 0.003 -0.005 0.000
H -1.787 1.990 -0.420 -0.001 0.010 0.008
H -1.618 1.001 1.097 -0.003 0.002 -0.009
H -1.937 -1.101 -0.213 0.016 0.018 -0.023
H -2.117 -0.134 -1.745 0.005 0.004 0.001

## O=N[C@@H](CCc1ccccc1)C1CC1

29
positions, forces
O 2.604 -0.938 1.135 -0.030 -0.013 -0.003
N 1.875 -1.764 0.637 0.065 0.029 -0.012
C 0.452 -1.331 0.544 0.033 -0.365 -0.128
C 0.022 -1.476 -0.908 0.013 0.048 -0.032
C 0.708 -0.477 -1.846 -0.025 0.006 0.000
C 0.367 0.951 -1.512 0.014 0.004 0.005
C 1.285 1.779 -0.867 -0.006 -0.005 0.013
C 0.946 3.084 -0.522 -0.040 0.024 -0.007
C -0.319 3.579 -0.816 0.037 -0.045 0.002
C -1.243 2.760 -1.461 -0.010 0.039 0.006
C -0.900 1.459 -1.804 0.010 -0.019 -0.008
C -0.327 -2.227 1.466 -0.087 -3.840 -0.903
C -0.363 -1.903 2.930 0.073 -0.173 0.009
C -1.584 -1.681 2.081 -0.072 -0.220 -0.091
H 0.391 -0.293 0.883 -0.044 -0.013 0.054
H -1.060 -1.340 -0.950 -0.005 -0.004 0.006
H 0.237 -2.496 -1.232 -0.002 -0.013 0.018
H 1.789 -0.615 -1.805 0.008 0.000 0.002
H 0.400 -0.695 -2.871 0.002 -0.006 0.008
H 2.268 1.397 -0.625 0.000 -0.001 -0.007
H 1.670 3.712 -0.021 0.002 -0.003 -0.002
H -0.583 4.591 -0.549 -0.007 0.019 0.003
H -2.228 3.139 -1.698 0.008 -0.006 -0.002
H -1.621 0.830 -2.311 -0.003 -0.003 0.001
H -0.326 -3.589 1.112 0.032 4.496 1.112
H -0.373 -2.723 3.631 -0.015 0.030 -0.002
H 0.185 -1.030 3.253 0.027 -0.027 -0.019
H -2.418 -2.356 2.204 0.021 0.040 0.019
H -1.851 -0.663 1.840 -0.001 0.021 -0.040